## Conformers (calculated, gas phase, atoms numbered as in the SMILES, hydrogens last, from a machine-learned potential, ±0.004 eV)

### N#CCCC(C=O)C=O

conformer: shape | relative energy (eV)
1: C2-C3-C4-C5 -57°; C3-C4-C5-C6 -68°; C4-C5-C6-O7 -2°; C4-C5-C8-O9 -2° | 0.000
2: C2-C3-C4-C5 59°; C3-C4-C5-C6 70°; C4-C5-C6-O7 0°; C4-C5-C8-O9 -120° | 0.006
3: C2-C3-C4-C5 -59°; C3-C4-C5-C6 166°; C4-C5-C6-O7 177°; C4-C5-C8-O9 2° | 0.022
4: C2-C3-C4-C5 -176°; C3-C4-C5-C6 -71°; C4-C5-C6-O7 2°; C4-C5-C8-O9 -173° | 0.069
5: C2-C3-C4-C5 -175°; C3-C4-C5-C6 62°; C4-C5-C6-O7 -117°; C4-C5-C8-O9 -8° | 0.074

### N#CCC[C@H](C=O)[N+](=O)[O-]

1: C2-C3-C4-C5 58°; C3-C4-C5-C6 -171°; C4-C5-C6-O7 24°; C4-C5-N8-O9 -170° | 0.000
2: C2-C3-C4-C5 61°; C3-C4-C5-C6 -174°; C4-C5-C6-O7 34°; C4-C5-N8-O9 -100° | 0.028
3: C2-C3-C4-C5 -179°; C3-C4-C5-C6 64°; C4-C5-C6-O7 22°; C4-C5-N8-O9 96° | 0.062
4: C2-C3-C4-C5 177°; C3-C4-C5-C6 -176°; C4-C5-C6-O7 47°; C4-C5-N8-O9 -106° | 0.069
5: C2-C3-C4-C5 -177°; C3-C4-C5-C6 -74°; C4-C5-C6-O7 20°; C4-C5-N8-O9 -89° | 0.109

### N#CCC[C@H](Cl)C=O

1: C2-C3-C4-C5 -58°; C3-C4-C5-Cl6 -63°; C4-C5-C7-O8 -9° | 0.000
2: C2-C3-C4-C5 58°; C3-C4-C5-Cl6 -171°; C4-C5-C7-O8 -3° | 0.016
3: C2-C3-C4-C5 -179°; C3-C4-C5-Cl6 58°; C4-C5-C7-O8 -14° | 0.041
4: C2-C3-C4-C5 -177°; C3-C4-C5-Cl6 -63°; C4-C5-C7-O8 -12° | 0.057